**Conformers of C=C[C@H](N)C(=O)NCC(N)=O (computed, isolated molecules, atoms numbered as in the SMILES, hydrogens last, from a machine-learned potential, ±0.1 kcal/mol)**

conformer: shape, energy above the lowest (kcal/mol)
1: C1-C2-C3-N4 -12°; C2-C3-N4-H16 -38°; C2-C3-C5-O6 -43°; C3-C5-N7-C8 179°; C5-N7-C8-C9 -82°; hydrogen bond N10-H···O6 2.02 Å, 0.00
2: C1-C2-C3-N4 -11°; C2-C3-N4-H16 -39°; C2-C3-C5-O6 -39°; C3-C5-N7-C8 175°; C5-N7-C8-C9 83°; hydrogen bond N7-H···N4 2.13 Å; hydrogen bond N10-H···O6 2.02 Å, 0.03
3: C1-C2-C3-N4 7°; C2-C3-N4-H16 165°; C2-C3-C5-O6 -76°; C3-C5-N7-C8 -173°; C5-N7-C8-C9 -83°; hydrogen bond N10-H···O6 2.01 Å, 0.18
4: C1-C2-C3-N4 -131°; C2-C3-N4-H16 165°; C2-C3-C5-O6 -83°; C3-C5-N7-C8 -176°; C5-N7-C8-C9 -82°; hydrogen bond N10-H···O6 2.01 Å, 0.53
5: C1-C2-C3-N4 -112°; C2-C3-N4-H16 -47°; C2-C3-C5-O6 -33°; C3-C5-N7-C8 175°; C5-N7-C8-C9 82°; hydrogen bond N10-H···O6 2.01 Å, 1.25